Heats of reaction, computed (isolated molecules, 298.15 K, machine-learned potential, ±0.03 eV)

{"reaction": "C[Si](C)(C)CC(=S)c1ccco1 + ClCl → C[Si](C)(C)C(Cl)C(=S)c1ccco1 + Cl", "type": "chlorination of a saturated carbon", "delta_h_ev": -1.078, "delta_g_ev": -1.049}
{"reaction": "C[Si](C)(C)CC(=S)c1ccco1 + ClCl → C[Si](C)(CCl)CC(=S)c1ccco1 + Cl", "type": "chlorination of a saturated carbon", "delta_h_ev": -1.114, "delta_g_ev": -1.088}
{"reaction": "Cc1ccc(CC(F)=S)cc1 + O[N+](=O)[O-] → Cc1ccc(CC(F)=S)c([N+](=O)[O-])c1 + O", "type": "nitration of the aromatic ring with nitric acid", "delta_h_ev": -1.178, "delta_g_ev": -1.101}
{"reaction": "Cc1ccc(CC(F)=S)cc1 + C → CCc1ccc(C)cc1 + FC=S", "type": "exchange of groups with methane", "delta_h_ev": 0.399, "delta_g_ev": 0.300}